Geometry (calculated, gas phase, Å, at the energy minimum)

12
CH4BFN2O3
N 2.172 -0.430 -0.669
H 0.773 0.973 0.780
B -1.280 0.482 0.381
F 2.739 0.149 0.482
O 0.208 -1.333 -1.281
C 0.768 -0.519 -0.570
H -1.618 -0.914 -0.883
O -1.714 1.428 1.253
H -2.671 1.454 1.304
H 2.576 -1.358 -0.726
O -2.120 -0.308 -0.318
N 0.167 0.374 0.246
SMILES: O=C(NF)NB(O)O